Reaction energies, calculated (isolated molecules, 298.15 K, from a machine-learned potential, ±0.7 kcal/mol)

reaction: heat of reaction (kcal/mol) | ΔG (kcal/mol) | log10 K
[N-]=[N+]=CC(=O)CB(O)O + hydroxylamine, NO ⇌ [N-]=[N+]=CC(CB(O)O)=NO + water, O: -3.3 | -2.2 | 1.6
[N-]=[N+]=CC(=O)CB(O)O + water, O ⇌ O=C(CO)CB(O)O + nitrogen, N#N: -52.7 | -52.1 | 38.2
CC(C)(CN)CC(N)=O + water, O ⇌ CC(C)(CN)CC(=O)O + ammonia, N: 1.8 | 2.3 | -1.7
CC(C)(CN)CC(N)=O + methane, C ⇌ CC(C)(C)CN + acetamide, CC(N)=O: 5.1 | 0.7 | -0.5
NC(=O)CC(=O)Nc1cccc(S)c1 + methane, C ⇌ CC(=O)Nc1cccc(S)c1 + acetamide, CC(N)=O: 5.1 | 0.6 | -0.5
NC(=O)CC(=O)Nc1cccc(S)c1 + methane, C ⇌ CCC(=O)Nc1cccc(S)c1 + formamide, NC=O: 10.8 | 7.7 | -5.6
C=Cc1cccc(CCF)c1 + chlorine, ClCl ⇌ C=Cc1cccc(CC(F)Cl)c1 + hydrogen chloride, Cl: -31.2 | -30.2 | 22.2
C=Cc1cccc(CCF)c1 + water, O ⇌ OCCc1cccc(CCF)c1: -7.5 | 4.0 | -2.9